## Tautomers (computed, isolated molecules, 298.15 K, ±1.5 to 3 kJ/mol)

tautomer A: tautomer B | ΔH (A to B) (kJ/mol) | ΔG (A to B) (kJ/mol)
C=CCC(=O)OP(=O)(O)O: C=CC=C(O)OP(=O)(O)O | 69.1 | 69.3
COC(=O)CNOC(C)=O: C=C(O)ONC=C(O)OC | 206.8 | 209.0
COC(=O)CNOC(C)=O: COC(O)=CNOC(C)=O | 77.7 | 79.7
COC(=O)CNOC(C)=O: C=C(O)ONCC(=O)OC | 105.2 | 107.3
CC(=O)Oc1ccc2cccc(F)c2c1: C=C(O)Oc1ccc2cccc(F)c2c1 | 102.2 | 104.3
Oc1cccc(C(F)(F)F)c1C(F)c1ccccc1: O=C1C=CC=C(C(F)(F)F)C1C(F)c1ccccc1 | 80.7 | 79.1
N#CCC(=O)Nc1cccc(C2CC2)c1: N#CC=C(O)Nc1cccc(C2CC2)c1 | 63.7 | 64.6
N#CCC(=O)Nc1cccc(C2CC2)c1: N#CCC(O)=Nc1cccc(C2CC2)c1 | 55.8 | 56.0
c1[nH]c(C2CC2)nc1C1CC1: c1nc(C2CC2)[nH]c1C1CC1 | 6.9 | 6.7
C#Cc1cc(F)cc(NC(C)=O)c1: C#Cc1cc(F)cc(NC(=C)O)c1 | 100.5 | 103.0
COC(=O)CC(=O)C=CCc1ccccc1: COC(=O)CC(O)=CC=Cc1ccccc1 | 8.0 | 8.4
COC(=O)CC(=O)C=CCc1ccccc1: COC(O)=CC(O)=CC=Cc1ccccc1 | 95.2 | 96.8
COC(=O)CC(=O)C=CCc1ccccc1: COC(=O)C=C(O)CC=Cc1ccccc1 | -7.3 | -5.5
CC(=O)Oc1coc(Cl)n1: C=C(O)Oc1coc(Cl)n1 | 110.5 | 113.1
O=C(CS)OC(=O)Cc1ccc(F)cc1: O=C(Cc1ccc(F)cc1)OC(O)C=S | 72.0 | 75.7
O=C(CS)OC(=O)Cc1ccc(F)cc1: O=C(CS)OC(O)=Cc1ccc(F)cc1 | 59.0 | 61.4
O=C(CS)OC(=O)Cc1ccc(F)cc1: OC(=Cc1ccc(F)cc1)OC(O)C=S | 157.6 | 161.5
O=C(CS)OC(=O)Cc1ccc(F)cc1: O=C(Cc1ccc(F)cc1)OC(O)=CS | 63.8 | 66.3
COC1NC1C(=O)O: COC1NC1=C(O)O | 172.1 | 167.3
N#CCc1ncccc1CN: N#CC=C1NC=CC=C1CN | 42.8 | 42.9